# Effects of one substituent (computed, gas phase, 298.15 K, ±0.5 kcal/mol)

## Bond dissociation enthalpy

substituent: molecule, product, bond dissociation enthalpy (kcal/mol)
bromo: N#CCC(N)CBr, [CH2]C#N + N[CH]CBr, 71.2
methylsulfonyl: CS(=O)(=O)CC(N)CC#N, CS(=O)(=O)C[CH]N + [CH2]C#N, 72.6
nitro: N#CCC(N)C[N+](=O)[O-], [CH2]C#N + N[CH]C[N+](=O)[O-], 72.9
chloro: N#CCC(N)CCl, [CH2]C#N + N[CH]CCl, 74.2
acetoxy: CC(=O)OCC(N)CC#N, CC(=O)OC[CH]N + [CH2]C#N, 74.2
fluoro: N#CCC(N)CF, [CH2]C#N + N[CH]CF, 75.1
trifluoromethyl: N#CCC(N)CC(F)(F)F, [CH2]C#N + N[CH]CC(F)(F)F, 75.3
methylthio: CSCC(N)CC#N, CSC[CH]N + [CH2]C#N, 75.5
tert-butyl: CC(C)(C)CC(N)CC#N, CC(C)(C)C[CH]N + [CH2]C#N, 75.7
dimethylamino: CN(C)CC(N)CC#N, CN(C)C[CH]N + [CH2]C#N, 75.7
acetamido: CC(=O)NCC(N)CC#N, CC(=O)NC[CH]N + [CH2]C#N, 76.4
formyl: N#CCC(N)CC=O, [CH2]C#N + N[CH]CC=O, 76.6
carbamoyl: N#CCC(N)CC(N)=O, [CH2]C#N + N[CH]CC(N)=O, 77.2
isopropyl: CC(C)CC(N)CC#N, CC(C)C[CH]N + [CH2]C#N, 77.3
vinyl: C=CCC(N)CC#N, C=CC[CH]N + [CH2]C#N, 77.4
ethynyl: C#CCC(N)CC#N, C#CC[CH]N + [CH2]C#N, 77.7
ethyl: CCCC(N)CC#N, CCC[CH]N + [CH2]C#N, 77.9
phenyl: N#CCC(N)Cc1ccccc1, [CH2]C#N + N[CH]Cc1ccccc1, 77.9
methyl: CCC(N)CC#N, CC[CH]N + [CH2]C#N, 78.0
aminomethyl: N#CCC(N)CCN, [CH2]C#N + N[CH]CCN, 78.6

substituent: molecule, product, bond dissociation enthalpy (kcal/mol)
silyl: O=CN(C[SiH3])CCC(=O)O, [CH]=O + O=C(O)CC[N]C[SiH3], 89.9
methylsulfinyl: CS(=O)CN(C=O)CCC(=O)O, CS(=O)C[N]CCC(=O)O + [CH]=O, 90.5
trifluoromethyl: O=CN(CCC(=O)O)CC(F)(F)F, [CH]=O + O=C(O)CC[N]CC(F)(F)F, 92.8
carbamoyl: NC(=O)CN(C=O)CCC(=O)O, NC(=O)C[N]CCC(=O)O + [CH]=O, 93.3
H: CN(C=O)CCC(=O)O, C[N]CCC(=O)O + [CH]=O, 94.3
2-hydroxyethyl: O=CN(CCCO)CCC(=O)O, [CH]=O + O=C(O)CC[N]CCCO, 94.6
4-chlorophenyl: O=CN(CCC(=O)O)Cc1ccc(Cl)cc1, [CH]=O + O=C(O)CC[N]Cc1ccc(Cl)cc1, 96.2

## Proton affinity

substituent: molecule, product, proton affinity (kcal/mol)
cyano: N#Cc1cnccn1, N#Cc1cncc[nH+]1, 195.7
nitro: O=[N+]([O-])c1cnccn1, O=[N+]([O-])c1cncc[nH+]1, 195.9
trifluoromethyl: FC(F)(F)c1cnccn1, FC(F)(F)c1cncc[nH+]1, 199.4
methylsulfonyl: CS(=O)(=O)c1cnccn1, CS(=O)(=O)c1cncc[nH+]1, 204.0
bromo: Brc1cnccn1, Brc1cncc[nH+]1, 204.6
hydroxy: Oc1cnccn1, Oc1cncc[nH+]1, 206.6
mercapto: Sc1cnccn1, Sc1cncc[nH+]1, 208.9
carbamoyl: NC(=O)c1cnccn1, NC(=O)c1cncc[nH+]1, 209.2
ethynyl: C#Cc1cnccn1, C#Cc1cncc[nH+]1, 210.7
acetyl: CC(=O)c1cnccn1, CC(=O)c1cncc[nH+]1, 210.8
methoxycarbonyl: COC(=O)c1cnccn1, COC(=O)c1cncc[nH+]1, 213.7
acetoxy: CC(=O)Oc1cnccn1, CC(=O)Oc1cncc[nH+]1, 214.1
ethyl: CCc1cnccn1, CCc1cncc[nH+]1, 215.3
cyclopropyl: c1cnc(C2CC2)cn1, c1c[nH+]c(C2CC2)cn1, 215.4
amino: Nc1cnccn1, Nc1cncc[nH+]1, 215.8
isopropyl: CC(C)c1cnccn1, CC(C)c1cncc[nH+]1, 216.3
hydroxymethyl: OCc1cnccn1, OCc1cncc[nH+]1, 216.8
phenyl: c1ccc(-c2cnccn2)cc1, c1ccc(-c2cncc[nH+]2)cc1, 217.7
tert-butyl: CC(C)(C)c1cnccn1, CC(C)(C)c1cncc[nH+]1, 218.3
aminomethyl: NCc1cnccn1, NCc1cncc[nH+]1, 223.4